Heats of reaction, calculated (isolated molecules, 298.15 K, ±3 kJ/mol)

reaction: ΔH (kJ/mol) | ΔG (kJ/mol)
NC(=O)c1ncccc1C(=O)O + CO (methanol) -> COC(=O)c1cccnc1C(N)=O + O (water): -10.5 | -8.1
NC(=O)c1ncccc1C(=O)O + C (methane) -> Cc1cccnc1C(N)=O + O=CO (formic acid): 30.1 | 18.1